**Bonds broken and formed (computed, isolated molecules, 298.15 K, bond dissociation enthalpies in kcal/mol, from a machine-learned potential, ±0.5 kcal/mol)**

O=CCOC(F)(F)F + methane, C → propanal, CCC=O + OC(F)(F)F; broken C-O in O=CCOC(F)(F)F 88.0, C-H in methane, C 104.7; formed C-C in propanal, CCC=O 83.5, O-H in OC(F)(F)F 119.5; ΔH 192.7 - 203.0 = -10.3 kcal/mol